Heats of reaction, computed (gas phase, 298.15 K, ±3 kJ/mol)

reaction: type; reaction enthalpy (kJ/mol); Gibbs energy of reaction (kJ/mol)
C=CC1CCOC1NO + chlorine (ClCl) = C=CC1CCOC1(Cl)NO + hydrogen chloride (Cl): chlorination of a saturated carbon; -139.9; -137.4
C=CC1CCOC1NO + hydrogen chloride (Cl) = ONC1OCCC1CCCl: addition of hydrogen chloride to the C=C bond; -62.3; -17.5
C=CC1CCOCS1 + hydrogen bromide (Br) = CC(Br)C1CCOCS1: addition of hydrogen bromide to the C=C bond; -79.8; -33.4
C=CC1CCOCS1 + water (O) = OCCC1CCOCS1: addition of water to the C=C bond; -37.7; 10.7
C=CC1CCSC(C)C1 + chlorine (ClCl) = C=CC1CCSC(CCl)C1 + hydrogen chloride (Cl): chlorination of a saturated carbon; -116.2; -114.5
C=CC1CCSC(C)C1 + bromine (BrBr) = CC1CC(C(Br)CBr)CCS1: addition of bromine to the C=C bond; -113.6; -63.7